Calculated enthalpies of isomers (isolated molecules, 298.15 K)

**C5H8O2 (±0.17 kcal/mol)**

isomer: ΔH relative to the lowest isomer listed (kcal/mol)
O[C@H]1[C@@H]2CCO[C@H]12: 0.8
O[C@H]1[C@H]2CCO[C@@H]12: 0.0

**C10H17O2P (±0.2 kcal/mol)**

C=C[C@@H](C[C@@H](C=C)C(=O)O)P(C)C: 0.1
C=C[C@H](C[C@@H](C=C)P(C)C)C(=O)O: 0.0

**C12H13NO2 (±0.2 kcal/mol)**

O=[N+]([O-])C/C=C/c1cccc(C2CC2)c1: 0.0
O=[N+]([O-])C/C=C\c1cccc(C2CC2)c1: 0.5

**C17H26N2O (±0.3 kcal/mol)**

OCC[C@]12CCC[C@@H]1CCN[C@@H]2NCc1ccccc1: 0.5
OCC[C@]12CCC[C@H]1CCN[C@H]2NCc1ccccc1: 3.5
OCC[C@]12CCC[C@@H]1CCN[C@H]2NCc1ccccc1: 2.5
OCC[C@]12CCC[C@H]1CCN[C@@H]2NCc1ccccc1: 0.0

**C6H12BNO5 (±0.2 kcal/mol)**

CO/C(CB(O)O)=N/CCC(=O)O: 0.9
CO/C(CB(O)O)=N\CCC(=O)O: 0.0

**C12H14ClNO2S (±0.7 kcal/mol)**

C=C[C@H](N/C=C\c1ccc(Cl)cc1)S(C)(=O)=O: 28.0
C=C(c1cc2c(cc1Cl)CCCC2)S(N)(=O)=O: 0.0

**C9H11NO2 (±0.2 kcal/mol)**

CC(=O)CC/N=C/c1ccco1: 0.0
CC(=O)CC/N=C\c1ccco1: 2.5

**C12H13N (±0.2 kcal/mol)**

N#CC[C@H]1CC[C@H]1c1ccccc1: 1.4
N#CC[C@H]1CC[C@@H]1c1ccccc1: 0.0